Calculated positions (Å) and forces (kcal/mol/Å, ±0.2), distorted molecules. Atoms in the order of the SMILES, hydrogens last

# N#C[C@@H](CBr)[C@H]1CO1

Energy above the relaxed shape: 82.5 kcal/mol

| atom | x (Å) | y (Å) | z (Å) | Fx (kcal/mol/Å) | Fy (kcal/mol/Å) | Fz (kcal/mol/Å) |
| --- | --- | --- | --- | --- | --- | --- |
| N1 | -1.288 | -0.283 | -2.711 | -26.7 | 3.4 | -59.6 |
| C2 | -0.759 | -0.306 | -1.709 | 27.0 | 0.2 | 102.3 |
| C3 | -0.163 | -0.454 | -0.320 | 24.3 | -62.8 | -10.3 |
| C4 | 1.318 | -0.959 | -0.537 | 38.9 | -35.6 | 81.0 |
| Br5 | 2.498 | 0.212 | -1.500 | -2.6 | 8.4 | -1.0 |
| C6 | -0.258 | 0.744 | 0.611 | 339.7 | 11.9 | -345.3 |
| C7 | -1.181 | 0.934 | 1.355 | -405.1 | 44.3 | 254.3 |
| O8 | -0.014 | 0.632 | 1.958 | 69.3 | -38.5 | 29.6 |
| H9 | -0.646 | -1.343 | 0.226 | 7.1 | 26.7 | -22.5 |
| H10 | 1.838 | -1.154 | 0.579 | -34.5 | 22.7 | -63.3 |
| H11 | 1.543 | -1.966 | -0.988 | -29.7 | 25.6 | 1.5 |
| H12 | 0.335 | 1.684 | -0.070 | -37.9 | -53.9 | 55.7 |
| H13 | -2.051 | 0.124 | 1.490 | 40.4 | 36.5 | -9.2 |
| H14 | -1.535 | 1.887 | 1.704 | -10.3 | 11.0 | -13.1 |

# N#CCCSCCO

Energy above the relaxed shape: 206.9 kcal/mol

| atom | x (Å) | y (Å) | z (Å) | Fx (kcal/mol/Å) | Fy (kcal/mol/Å) | Fz (kcal/mol/Å) |
| --- | --- | --- | --- | --- | --- | --- |
| N1 | -2.962 | -0.100 | 0.340 | 200.7 | 204.1 | 23.7 |
| C2 | -1.894 | 1.005 | 0.466 | -373.7 | -403.5 | -30.4 |
| C3 | -1.062 | 1.937 | 0.437 | 138.4 | 202.0 | -51.5 |
| C4 | 0.409 | 1.469 | 0.080 | 21.6 | 141.9 | 165.0 |
| S5 | 1.102 | 0.237 | 1.077 | 3.2 | -12.2 | 62.7 |
| C6 | 1.794 | -1.036 | 0.036 | -267.5 | -163.2 | 206.5 |
| C7 | 0.542 | -2.004 | -0.524 | -39.3 | 42.2 | 131.1 |
| O8 | -0.362 | -1.318 | -1.323 | 48.8 | 11.0 | -44.7 |
| H9 | -1.085 | 2.354 | 1.409 | 7.8 | 26.1 | 26.8 |
| H10 | -1.538 | 2.818 | -0.355 | 39.6 | -47.2 | 44.8 |
| H11 | 0.335 | 1.168 | -0.783 | -7.6 | -69.0 | -210.8 |
| H12 | 1.075 | 2.428 | 0.137 | -28.9 | -38.3 | -6.6 |
| H13 | 2.330 | -1.585 | 0.681 | 58.1 | -41.8 | 39.4 |
| H14 | 2.094 | -0.605 | -0.634 | 162.7 | 172.2 | -297.5 |
| H15 | -0.041 | -2.377 | 0.498 | 34.3 | 23.0 | -51.6 |
| H16 | 0.861 | -2.896 | -0.919 | 25.0 | -41.4 | -37.5 |
| H17 | -1.256 | -1.196 | -1.081 | -23.2 | -6.0 | 30.7 |

# N=C(CCl)c1cccs1

Energy above the relaxed shape: 29.9 kcal/mol

| atom | x (Å) | y (Å) | z (Å) | Fx (kcal/mol/Å) | Fy (kcal/mol/Å) | Fz (kcal/mol/Å) |
| --- | --- | --- | --- | --- | --- | --- |
| N1 | 1.650 | 0.565 | -1.555 | 137.0 | 73.8 | -109.1 |
| C2 | 1.021 | 0.755 | -0.551 | -100.6 | -73.0 | 106.1 |
| C3 | 1.268 | 1.579 | 0.647 | 3.5 | 22.4 | 14.4 |
| Cl4 | 2.605 | 2.712 | 0.401 | 1.9 | 3.3 | 0.8 |
| C5 | -0.104 | -0.293 | -0.355 | 59.9 | 28.3 | -77.7 |
| C6 | -0.911 | -0.489 | 0.633 | -47.7 | 49.5 | 156.5 |
| C7 | -1.923 | -1.461 | 0.571 | 46.0 | -1.2 | -69.8 |
| C8 | -1.778 | -2.045 | -0.648 | -9.9 | -24.2 | -29.4 |
| S9 | -0.511 | -1.406 | -1.638 | -2.4 | 3.4 | 14.8 |
| H10 | 2.469 | 1.389 | -1.548 | -49.6 | -61.4 | -8.1 |
| H11 | 0.383 | 2.142 | 0.876 | -9.0 | 11.9 | -0.2 |
| H12 | 1.477 | 1.027 | 1.563 | 3.6 | -9.3 | -9.6 |
| H13 | -0.857 | 0.129 | 1.602 | 2.7 | -17.9 | -36.3 |
| H14 | -2.659 | -1.684 | 1.241 | -35.2 | -10.1 | 40.7 |
| H15 | -2.347 | -2.853 | -1.104 | -0.2 | 4.6 | 6.9 |

# C#CC[C@@H](O)CC(C)=O

Energy above the relaxed shape: 81.1 kcal/mol

| atom | x (Å) | y (Å) | z (Å) | Fx (kcal/mol/Å) | Fy (kcal/mol/Å) | Fz (kcal/mol/Å) |
| --- | --- | --- | --- | --- | --- | --- |
| C1 | -2.058 | -0.595 | 2.671 | -241.1 | 199.7 | 295.5 |
| C2 | -1.422 | -1.041 | 1.916 | 268.7 | -210.0 | -303.1 |
| C3 | -0.559 | -1.889 | 0.998 | -84.3 | 94.1 | -82.6 |
| C4 | 0.508 | -1.076 | 0.203 | -131.2 | 145.3 | 175.7 |
| O5 | 1.208 | -1.781 | -0.516 | 60.6 | -160.1 | -101.7 |
| C6 | -0.143 | 0.204 | -0.546 | 54.6 | -17.7 | 189.2 |
| C7 | 0.957 | 1.012 | -0.962 | -44.7 | 95.0 | -80.4 |
| C8 | 0.517 | 2.329 | -1.653 | -47.7 | 2.9 | -30.7 |
| O9 | 2.106 | 0.760 | -1.050 | 68.0 | -36.1 | 18.6 |
| H10 | -2.551 | 0.028 | 3.397 | 0.4 | -14.3 | -8.7 |
| H11 | -0.135 | -2.641 | 1.489 | 40.1 | -71.7 | 46.1 |
| H12 | -1.231 | -2.244 | 0.190 | 1.6 | -11.7 | 15.2 |
| H13 | 0.988 | -0.706 | 1.181 | 12.0 | 13.8 | -35.1 |
| H14 | 1.971 | -1.375 | -0.814 | 51.0 | 33.4 | -19.4 |
| H15 | -0.744 | -0.048 | -1.268 | -75.8 | -31.5 | -95.5 |
| H16 | -0.730 | 0.792 | 0.266 | 17.8 | -20.1 | -33.3 |
| H17 | 1.314 | 2.930 | -2.045 | 14.8 | 0.5 | 2.9 |
| H18 | -0.221 | 2.212 | -2.545 | 31.7 | -16.2 | 26.8 |
| H19 | -0.148 | 2.955 | -1.078 | 3.6 | 4.7 | 20.6 |

# C#CC(=O)C(=O)c1ccc(C(F)(F)F)cc1

Energy above the relaxed shape: 14.5 kcal/mol

| atom | x (Å) | y (Å) | z (Å) | Fx (kcal/mol/Å) | Fy (kcal/mol/Å) | Fz (kcal/mol/Å) |
| --- | --- | --- | --- | --- | --- | --- |
| C1 | 3.876 | -2.883 | -2.214 | 81.4 | -44.7 | -7.3 |
| C2 | 2.849 | -2.310 | -2.134 | -50.1 | 26.2 | 3.8 |
| C3 | 1.594 | -1.634 | -1.987 | 4.0 | 13.9 | 6.9 |
| O4 | 0.569 | -2.002 | -2.494 | -14.2 | -6.3 | -7.0 |
| C5 | 1.668 | -0.310 | -1.203 | -76.9 | -15.3 | 34.0 |
| O6 | 2.627 | 0.359 | -1.270 | 64.2 | 35.1 | -11.9 |
| C7 | 0.469 | 0.162 | -0.328 | 12.1 | -84.8 | -48.5 |
| C8 | 0.475 | 1.380 | 0.181 | 18.5 | 111.4 | 37.6 |
| C9 | -0.560 | 1.911 | 1.001 | 1.7 | -122.7 | -49.1 |
| C10 | -1.601 | 0.992 | 1.244 | 1.1 | 46.4 | 6.7 |
| C11 | -2.753 | 1.494 | 2.051 | -20.2 | -11.8 | 28.0 |
| F12 | -3.340 | 0.500 | 2.792 | 6.2 | 12.9 | -21.5 |
| F13 | -2.359 | 2.394 | 2.965 | -2.1 | 4.1 | -10.3 |
| F14 | -3.724 | 2.060 | 1.299 | 14.1 | -8.2 | 10.1 |
| C15 | -1.633 | -0.275 | 0.698 | -25.1 | -4.3 | 19.3 |
| C16 | -0.603 | -0.693 | -0.073 | 11.7 | -27.7 | -22.0 |
| H17 | 4.827 | -3.411 | -2.307 | -21.8 | 12.0 | 2.4 |
| H18 | 1.334 | 2.055 | -0.015 | -12.8 | -14.6 | -0.1 |
| H19 | -0.524 | 2.847 | 1.365 | 0.3 | 67.3 | 28.4 |
| H20 | -2.473 | -0.927 | 0.931 | 5.2 | 3.6 | -3.0 |
| H21 | -0.644 | -1.688 | -0.513 | 2.7 | 7.5 | 3.3 |

# Cc1ccc(/C=C/N(C)CC(N)=O)cc1

Energy above the relaxed shape: 207.5 kcal/mol

| atom | x (Å) | y (Å) | z (Å) | Fx (kcal/mol/Å) | Fy (kcal/mol/Å) | Fz (kcal/mol/Å) |
| --- | --- | --- | --- | --- | --- | --- |
| C1 | -0.424 | 4.652 | -2.579 | -152.3 | -4.4 | 54.2 |
| C2 | -0.544 | 3.280 | -1.960 | -21.1 | -29.4 | 39.4 |
| C3 | -1.743 | 2.788 | -1.131 | 124.2 | 35.5 | -81.9 |
| C4 | -1.553 | 1.532 | -0.630 | -203.1 | 54.2 | 47.7 |
| C5 | -0.596 | 0.710 | -0.889 | 83.7 | -154.6 | 62.2 |
| C6 | -0.731 | -0.636 | -0.021 | 320.0 | 48.7 | -102.9 |
| C7 | 0.565 | -1.610 | 0.124 | -119.7 | 537.7 | -244.2 |
| N8 | 0.453 | -2.587 | 0.657 | 42.7 | -408.5 | 202.0 |
| C9 | -0.698 | -3.200 | 1.059 | -142.3 | 28.5 | -72.1 |
| C10 | 1.591 | -3.120 | 1.291 | 126.1 | 23.2 | 79.9 |
| C11 | 1.726 | -2.566 | 2.865 | -60.3 | 19.8 | -46.0 |
| N12 | 0.903 | -1.368 | 3.053 | 113.7 | -105.5 | 83.6 |
| O13 | 2.344 | -3.165 | 3.719 | -11.1 | 26.2 | -18.2 |
| C14 | 0.523 | 1.116 | -1.559 | -14.3 | 49.1 | -5.3 |
| C15 | 0.586 | 2.427 | -2.031 | -145.8 | -31.2 | 69.2 |
| H16 | -0.030 | 5.358 | -1.928 | 18.6 | 27.9 | 31.3 |
| H17 | -0.074 | 4.829 | -3.486 | 54.8 | -7.3 | -92.4 |
| H18 | -1.569 | 5.070 | -2.816 | 57.4 | -22.1 | 23.1 |
| H19 | -2.571 | 3.427 | -1.199 | -29.7 | 8.0 | 15.1 |
| H20 | -2.525 | 1.079 | -0.087 | 52.8 | 24.0 | -21.1 |
| H21 | -1.553 | -0.943 | 0.243 | -198.6 | -71.8 | 57.1 |
| H22 | 1.432 | -1.016 | -0.133 | 11.6 | -21.0 | 3.1 |
| H23 | -0.640 | -4.189 | 1.171 | 27.3 | -85.2 | 36.7 |
| H24 | -1.294 | -2.690 | 1.814 | 8.4 | 2.2 | 6.1 |
| H25 | -1.510 | -3.350 | 0.131 | 44.6 | 31.0 | 39.2 |
| H26 | 1.716 | -4.180 | 1.475 | -14.0 | -6.1 | -17.1 |
| H27 | 2.694 | -2.703 | 0.919 | -72.1 | -23.3 | 3.8 |
| H28 | 0.358 | -0.963 | 2.374 | -28.2 | 35.6 | -35.8 |
| H29 | 1.194 | -1.081 | 4.004 | -29.7 | 18.6 | -25.9 |
| H30 | 1.361 | 0.554 | -1.717 | 40.9 | -41.5 | -7.5 |
| H31 | 1.270 | 2.699 | -2.641 | 115.5 | 41.6 | -83.4 |